Enthalpies of isomers (calculated, gas phase, 298.15 K)

C10H9N3O3 (±0.3 kcal/mol):

isomer: relative enthalpy (kcal/mol)
NC(=O)/C=C/C=N/c1ccc([N+](=O)[O-])cc1: 0.0
NC(=O)/C=C\C=N\c1ccc([N+](=O)[O-])cc1: 0.6
NC(=O)/C=C/C=N\c1ccc([N+](=O)[O-])cc1: 2.3
NC(=O)/C=C\C=N/c1ccc([N+](=O)[O-])cc1: 4.0

C9H16N2 (±0.2 kcal/mol):

C1C[C@H]2CC[C@@H]3NCN[C@]23C1: 0.0
C1C[C@H]2CC[C@H]3NCN[C@@]23C1: 9.1
C1C[C@H]2CC[C@H]3NCN[C@]23C1: 15.1
C1C[C@H]2CC[C@@H]3NCN[C@@]23C1: 53.6

C6H12ClNO (±0.19 kcal/mol):

CN(C)[C@H]1C[C@H](Cl)CO1: 0.0
CN(C)[C@H]1C[C@@H](Cl)CO1: 0.2

C9H16N2O (±0.2 kcal/mol):

C[C@]1(C(N)=O)CCC[C@H]2C[C@]21N: 0.0
C[C@]1(C(N)=O)CCC[C@@H]2C[C@@]21N: 1.4
C[C@]1(C(N)=O)CCC[C@H]2C[C@@]21N: 30.1
C[C@]1(C(N)=O)CCC[C@@H]2C[C@]21N: 34.0

C6H10O3 (±0.4 kcal/mol):

CC[C@H]1C[C@H](O)OC1=O: 0.0
C[C@H]1C[C@@H](CO)C(=O)O1: 4.4
CC(=O)CCC(=O)CO: 14.8
CO[C@H]1C[C@H](C)OC1=O: 17.7
O=CCCC(=O)CCO: 21.7
COCC(=O)CCC=O: 35.3

C10H23N3O5S (±0.3 kcal/mol):

CO[C@]1(C(C)C)OC[C@](N(C)C)(S(N)(=O)=O)[C@@H]1NO: 0.0
CO[C@]1(C(C)C)OC[C@@](N(C)C)(S(N)(=O)=O)[C@@H]1NO: 1.3
CO[C@]1(C(C)C)OC[C@](N(C)C)(S(N)(=O)=O)[C@H]1NO: 1.7
CO[C@]1(C(C)C)OC[C@@](N(C)C)(S(N)(=O)=O)[C@H]1NO: 4.6

C9H8ClF (±0.2 kcal/mol):

Fc1ccc(/C=C/CCl)cc1: 0.0
Fc1ccc(/C=C\CCl)cc1: 1.3

C7H10O2S (±0.2 kcal/mol):

COC(=O)/C=C\C=C\SC: 0.0
COC(=O)/C=C/C=C/SC: 1.0
COC(=O)/C=C/C=C\SC: 1.6
COC(=O)/C=C\C=C/SC: 2.7